Tautomeric equilibria, calculated (gas phase, 298.15 K, ±0.5 kcal/mol)

tautomer A	tautomer B	ΔH (A to B) (kcal/mol)	ΔG (A to B) (kcal/mol)
O=C(Br)Cc1ccco1	OC(Br)=Cc1ccco1	12.6	13.2
CS(=O)C(=O)CC(=O)CN	CS(=O)C(=O)C=C(O)CN	1.0	0.7
CS(=O)C(=O)CC(=O)CN	CS(=O)C(O)=CC(O)C=N	16.0	16.3
CS(=O)C(=O)CC(=O)CN	CS(=O)C(O)=CC(=O)CN	2.2	1.8
CS(=O)C(=O)CC(=O)CN	CS(=O)C(O)=CC(O)=CN	10.5	10.5
COC(=O)CC1CCCCCC1	COC(O)=CC1CCCCCC1	27.5	27.5
CC(=O)OCCc1ccc([N+](=O)[O-])cc1	C=C(O)OCCc1ccc([N+](=O)[O-])cc1	26.2	26.9